Calculated tautomers (isolated molecules, 298.15 K, ±0.4 to 0.8 kcal/mol)

tautomer A: tautomer B; ΔH (A to B) (kcal/mol); ΔG (A to B) (kcal/mol); B at equilibrium (%)
NC(=O)c1ncno1: N=C(O)c1ncno1; 12.4; 12.7; <1
C#Cc1ncccc1OC(C)=O: C#Cc1ncccc1OC(=C)O; 25.0; 25.4; <1
Fc1ccc2nc[nH]c2c1: Fc1ccc2[nH]cnc2c1; 0.2; 0.2; 43
COC(=O)c1cc(NC(C)=O)cc(OC(C)=O)n1: C=C(O)N=c1cc(OC(=C)O)[nH]c(C(=O)OC)c1; 58.6; 60.0; <1
COC(=O)c1cc(NC(C)=O)cc(OC(C)=O)n1: COC(=O)c1cc(N=C(C)O)cc(OC(C)=O)n1; 10.6; 11.3; <1
COC(=O)c1cc(NC(C)=O)cc(OC(C)=O)n1: C=C(O)Oc1cc(NC(C)=O)cc(C(=O)OC)n1; 21.3; 22.3; <1
COC(=O)c1cc(NC(C)=O)cc(OC(C)=O)n1: C=C(O)Nc1cc(OC(C)=O)nc(C(=O)OC)c1; 24.2; 24.9; <1
CNC(=O)NCC1CC1: CN=C(O)NCC1CC1; 17.2; 17.3; <1
CNC(=O)NCC1CC1: CNC(O)=NCC1CC1; 17.1; 17.5; <1